Conformers (computed, gas phase, atoms numbered as in the SMILES, hydrogens last, from a machine-learned potential, ±0.1 kcal/mol):

**C=C(C)CC(=O)/C=C\C(F)(F)F**

conformer,shape,energy above the lowest (kcal/mol)
1,C1-C2-C4-C5 -103°; C2-C4-C5-O6 -91°; C4-C5-C7-C8 67°; C7-C8-C9-F10 23°,0.00
2,C1-C2-C4-C5 -102°; C2-C4-C5-O6 -91°; C4-C5-C7-C8 69°; C7-C8-C9-F10 140°,0.03
3,C1-C2-C4-C5 -116°; C2-C4-C5-O6 -121°; C4-C5-C7-C8 -149°; C7-C8-C9-F10 -80°,0.27
4,C1-C2-C4-C5 -109°; C2-C4-C5-O6 -100°; C4-C5-C7-C8 157°; C7-C8-C9-F10 -46°,0.55
5,C1-C2-C4-C5 -111°; C2-C4-C5-O6 -109°; C4-C5-C7-C8 -175°; C7-C8-C9-F10 177°,0.70

**C=C(C)CC(=O)/C=C/C1CCC1**

conformer,shape,energy above the lowest (kcal/mol)
1,C1-C2-C4-C5 -127°; C2-C4-C5-O6 -102°; C4-C5-C7-C8 0°; C7-C8-C9-C10 -130°,0.00
2,C1-C2-C4-C5 -117°; C2-C4-C5-O6 -114°; C4-C5-C7-C8 -179°; C7-C8-C9-C10 -116°,0.24
3,C1-C2-C4-C5 -112°; C2-C4-C5-O6 -108°; C4-C5-C7-C8 179°; C7-C8-C9-C10 -116°,0.25
4,C1-C2-C4-C5 -113°; C2-C4-C5-O6 2°; C4-C5-C7-C8 -2°; C7-C8-C9-C10 126°,0.48
5,C1-C2-C4-C5 13°; C2-C4-C5-O6 -107°; C4-C5-C7-C8 179°; C7-C8-C9-C10 -127°,1.12

**C=C(C)CC(=O)/C=C\C1CCC1**

conformer,shape,energy above the lowest (kcal/mol)
1,C1-C2-C4-C5 -115°; C2-C4-C5-O6 -107°; C4-C5-C7-C8 168°; C7-C8-C9-C10 -165°,0.00
2,C1-C2-C4-C5 -118°; C2-C4-C5-O6 -118°; C4-C5-C7-C8 -165°; C7-C8-C9-C10 -101°,0.03
3,C1-C2-C4-C5 112°; C2-C4-C5-O6 101°; C4-C5-C7-C8 -172°; C7-C8-C9-C10 166°,0.03
4,C1-C2-C4-C5 -120°; C2-C4-C5-O6 -114°; C4-C5-C7-C8 171°; C7-C8-C9-C10 89°,0.05
5,C1-C2-C4-C5 -111°; C2-C4-C5-O6 2°; C4-C5-C7-C8 170°; C7-C8-C9-C10 89°,0.51

**C=C(C)CC(=O)/C=C\CC(=O)O**

conformer,shape,energy above the lowest (kcal/mol)
1,C1-C2-C4-C5 -112°; C2-C4-C5-O6 -101°; C4-C5-C7-C8 156°; C7-C8-C9-C10 93°; C8-C9-C10-O11 102°; hydrogen bond O12-H···O6 1.77 Å,0.00
2,C1-C2-C4-C5 -116°; C2-C4-C5-O6 -116°; C4-C5-C7-C8 -152°; C7-C8-C9-C10 -94°; C8-C9-C10-O11 -102°; hydrogen bond O12-H···O6 1.77 Å,0.12
3,C1-C2-C4-C5 112°; C2-C4-C5-O6 -6°; C4-C5-C7-C8 -155°; C7-C8-C9-C10 -94°; C8-C9-C10-O11 -103°; hydrogen bond O12-H···O6 1.77 Å,0.67
4,C1-C2-C4-C5 -112°; C2-C4-C5-O6 -106°; C4-C5-C7-C8 173°; C7-C8-C9-C10 -170°; C8-C9-C10-O11 0°,0.78
5,C1-C2-C4-C5 16°; C2-C4-C5-O6 -108°; C4-C5-C7-C8 -155°; C7-C8-C9-C10 -94°; C8-C9-C10-O11 -102°; hydrogen bond O12-H···O6 1.77 Å,1.17

**C=C(C)CC(=O)/C=C/CCl**

conformer,shape,energy above the lowest (kcal/mol)
1,C1-C2-C4-C5 -109°; C2-C4-C5-O6 -105°; C4-C5-C7-C8 -180°; C7-C8-C9-Cl10 1°,0.00
2,C1-C2-C4-C5 -128°; C2-C4-C5-O6 -103°; C4-C5-C7-C8 0°; C7-C8-C9-Cl10 -121°,0.15
3,C1-C2-C4-C5 -111°; C2-C4-C5-O6 -107°; C4-C5-C7-C8 177°; C7-C8-C9-Cl10 118°,0.29
4,C1-C2-C4-C5 -129°; C2-C4-C5-O6 -107°; C4-C5-C7-C8 4°; C7-C8-C9-Cl10 121°,0.31
5,C1-C2-C4-C5 -112°; C2-C4-C5-O6 2°; C4-C5-C7-C8 -178°; C7-C8-C9-Cl10 0°,0.44

**C=C(C)CC(=O)/C=C/S(C)(=O)=O**

conformer,shape,energy above the lowest (kcal/mol)
1,C1-C2-C4-C5 -106°; C2-C4-C5-O6 -103°; C4-C5-C7-C8 175°; C7-C8-S9-C10 -117°,0.00
2,C1-C2-C4-C5 -112°; C2-C4-C5-O6 -112°; C4-C5-C7-C8 -179°; C7-C8-S9-C10 117°,0.07
3,C1-C2-C4-C5 -113°; C2-C4-C5-O6 4°; C4-C5-C7-C8 175°; C7-C8-S9-C10 -118°,0.58
4,C1-C2-C4-C5 112°; C2-C4-C5-O6 -3°; C4-C5-C7-C8 172°; C7-C8-S9-C10 -118°,0.63
5,C1-C2-C4-C5 20°; C2-C4-C5-O6 -110°; C4-C5-C7-C8 178°; C7-C8-S9-C10 -115°,0.81